Geometry, computed (isolated molecules, Å, at the energy minimum)

C=C[C@@H]1CC[C@H](F)CC1, C8H13F

22
C=C[C@@H]1CC[C@H](F)CC1 C8H13F
C -1.145 1.424 -1.219
H 2.704 -1.989 1.070
C -0.628 -0.952 -0.577
C 1.837 -2.097 1.710
H -1.289 2.114 -2.051
H -0.392 -1.941 -0.971
H -1.730 -0.307 -2.327
C -0.883 0.020 -1.723
C -0.053 1.914 -0.291
H -0.010 0.060 -2.380
H -0.327 2.896 0.094
F -2.352 1.416 -0.507
H 0.858 2.038 -0.882
H -0.138 -1.556 2.132
H 1.920 -2.770 2.550
H 1.431 -0.430 -0.257
H -1.538 -1.054 0.019
C 0.195 0.934 0.850
C 0.507 -0.473 0.332
H 1.014 1.287 1.477
C 0.713 -1.423 1.469
H -0.695 0.887 1.483

Rotational constants (GHz): 3.348, 0.993, 0.903

OCCC[P@H]C(F)F, C4H9F2OP

17
OCCC[P@H]C(F)F C4H9F2OP
F 0.368 1.920 1.822
H 0.026 1.451 -0.693
H 0.710 -1.530 -0.675
H -1.859 0.774 -2.094
H -2.273 -1.540 -2.147
H 1.822 -0.269 -0.159
C 0.029 0.454 -1.136
O -1.372 -1.244 -2.015
C -1.401 0.048 -1.419
H 0.563 0.522 -2.086
F 0.752 0.695 3.602
H -1.980 0.027 -0.492
H 0.924 -1.635 1.965
P 0.020 -0.677 1.456
C 0.917 0.747 2.254
H 1.987 0.793 2.048
C 0.767 -0.535 -0.232

Rotational constants (GHz): 3.559, 0.798, 0.733

CC(=O)CSc1ncno1, C5H6N2O2S

16
CC(=O)CSc1ncno1 C5H6N2O2S
C 1.245 -0.850 -0.397
C -0.103 -1.229 -1.007
H 2.609 -1.377 1.156
O 1.981 -0.052 -0.920
H 0.910 -1.188 1.659
N -1.794 3.077 0.107
C -1.116 1.184 -0.762
C -1.314 2.256 0.991
O -1.662 2.353 -1.096
H 1.398 -2.636 0.785
C 1.576 -1.565 0.882
H 0.049 -2.083 -1.670
H -1.274 2.528 2.032
S -0.825 0.054 -2.036
H -0.809 -1.519 -0.232
N -0.872 1.048 0.509

Rotational constants (GHz): 2.068, 0.852, 0.694

CC(=O)NC/N=C/CC=O, C6H10N2O2

20
CC(=O)NC/N=C/CC=O C6H10N2O2
H -2.266 2.297 -1.804
C -1.565 2.091 -0.994
O 2.050 -0.283 -0.581
C -0.428 -1.440 -0.659
N 0.558 -1.694 0.360
H -0.790 2.864 -1.028
H 3.596 -1.546 1.202
H -1.679 1.964 1.216
C -2.286 2.188 0.325
N -1.138 -0.198 -0.381
O -3.444 2.509 0.428
C 1.734 -1.002 0.351
C 2.625 -1.204 1.549
H -0.245 0.643 -2.044
H 0.261 -2.118 1.220
H 2.225 -1.921 2.263
H 2.766 -0.245 2.042
H -1.146 -2.255 -0.654
H 0.088 -1.408 -1.622
C -0.916 0.756 -1.188

Rotational constants (GHz): 2.679, 0.578, 0.568

CC(=O)N/C=C/OCO, C5H9NO3

18
CC(=O)N/C=C/OCO C5H9NO3
C -0.254 1.524 0.569
H -1.247 -0.958 -3.357
C -0.181 -1.455 -1.521
H -0.242 0.312 2.819
H -1.303 -2.660 -2.856
O 1.714 0.636 2.600
N -0.421 -0.179 -1.093
C 0.438 1.163 2.796
H 0.175 -2.000 -3.539
C -0.680 -1.771 -2.908
H 0.504 -0.467 0.754
H 2.348 1.354 2.661
C -0.018 0.273 0.170
O 0.396 -2.276 -0.834
H 0.374 1.739 3.718
H -0.731 2.255 -0.069
H -0.919 0.445 -1.701
O 0.046 2.064 1.789

Rotational constants (GHz): 3.954, 0.707, 0.618

CC(=O)N/C=C\OCO, C5H9NO3

18
CC(=O)N/C=C\OCO C5H9NO3
H 2.403 2.537 0.576
C 0.434 0.742 -1.225
C -0.524 -0.163 -1.036
H -1.948 -3.255 1.800
H -1.168 -0.495 -1.831
H 3.574 1.531 -1.106
C 1.961 2.297 -0.389
O -2.499 -2.018 -0.470
C -1.866 -2.172 1.830
N -0.748 -0.752 0.207
O 2.919 2.172 -1.393
H -2.783 -1.780 2.265
O 1.244 1.103 -0.173
H 1.288 3.090 -0.713
C -1.750 -1.660 0.417
H 0.640 1.189 -2.185
H -1.024 -1.887 2.458
H -0.154 -0.478 0.969

Rotational constants (GHz): 5.376, 0.598, 0.551